Calculated electron affinities of radicals (gas phase, 298.15 K, machine-learned potential, ±2 kJ/mol)

radical: anion | electron affinity (kJ/mol)
C=CC([CH]C#N)OC(C)=N: C=CC([CH-]C#N)OC(C)=N | 184
C=CC([CH]C(C)=O)OC(C)=N: C=CC([CH-]C(C)=O)OC(C)=N | 235
[CH2]C(=O)CC(C=C)OC(C)=N: C=CC(CC([CH2-])=O)OC(C)=N | 204
C=CC(C[NH])OC(C)=N: C=CC(C[NH-])OC(C)=N | 120